Calculated positions (Å), relaxed molecules. Atoms in no particular order

atom,x (Å),y (Å),z (Å)
H1,-3.155,0.047,0.496
O2,1.401,1.416,1.594
C3,-2.286,-0.475,-1.395
C4,0.114,0.448,-0.309
H5,3.165,0.269,1.407
C6,-1.121,-0.500,-2.156
H7,1.797,-1.172,2.784
H8,-1.017,0.874,1.452
C9,-2.251,0.017,-0.096
C10,-1.054,0.476,0.448
H11,-1.144,-0.875,-3.169
H12,0.601,-1.140,1.650
C13,2.091,0.176,1.318
H14,0.976,-0.051,-2.212
H15,2.023,1.488,-0.436
N16,1.595,-1.046,1.803
H17,-3.216,-0.831,-1.815
C18,1.410,0.914,0.252
C19,0.072,-0.037,-1.617

Bonds of each atom but hydrogen, with their lengths:
O2: C13 1.446, C18 1.433
C3: C6 1.392, C9 1.389, H17 1.081
C4: C10 1.392, C18 1.487, C19 1.396
C6: C3 1.392, H11 1.080, C19 1.389
C9: H1 1.081, C3 1.389, C10 1.393
C10: C4 1.392, H8 1.081, C9 1.393
C13: O2 1.446, H5 1.082, N16 1.405, C18 1.465
N16: H7 1.009, H12 1.010, C13 1.405
C18: O2 1.433, C4 1.487, C13 1.465, H15 1.086
C19: C4 1.396, C6 1.389, H14 1.082

Aromatic bonds: C3:C6, C3:C9, C4:C10, C4:C19, C6:C19, C9:C10

SMILES: N[C@@H]1O[C@@H]1c1ccccc1

Atoms in the order of the SMILES: N16, C13, O2, C18, C4, C19, C6, C3, C9, C10

atom,x (Å),y (Å),z (Å)
H1,-1.384,-2.868,-0.937
H2,1.384,-0.454,2.253
H3,2.043,-3.206,0.053
C4,-0.103,0.059,-0.542
Si5,0.259,-1.519,0.323
C6,-1.202,-2.653,0.116
H7,-0.342,-0.659,2.564
H8,0.087,2.579,-2.560
C9,0.538,-1.130,2.125
C10,-0.630,3.593,-0.849
H11,1.637,-2.463,-1.495
H12,-0.168,2.425,0.777
H13,-1.031,-3.600,0.629
H14,2.640,-1.591,-0.338
N15,-0.349,3.355,0.450
C16,1.788,-2.265,-0.434
H17,-1.617,2.349,-2.243
H18,-2.107,-2.205,0.529
C19,-0.636,2.373,-1.770
O20,-0.867,4.696,-1.298
H21,-0.339,4.132,1.085
C22,-0.345,1.096,-1.130
H23,0.748,-2.041,2.689

Bonds of each atom but hydrogen, with their lengths:
C4: Si5 1.836, C22 1.216
Si5: C4 1.836, C6 1.861, C9 1.865, C16 1.862
C6: H1 1.090, Si5 1.861, H13 1.091, H18 1.091
C9: H2 1.090, Si5 1.865, H7 1.090, H23 1.092
C10: N15 1.350, C19 1.529, O20 1.214
N15: C10 1.350, H12 1.002, H21 1.004
C16: H3 1.090, Si5 1.862, H11 1.090, H14 1.091
C19: H8 1.091, C10 1.529, H17 1.089, C22 1.458
O20: C10 1.214
C22: C4 1.216, C19 1.458

Double bond: C10=O20
Triple bond: C4#C22

SMILES: C[Si](C)(C)C#CCC(N)=O

Atoms in the order of the SMILES: C6, Si5, C16, C9, C4, C22, C19, C10, N15, O20